Computed positions (Å), relaxed positions (Å), forces (eV/Å, ±0.009) and work on the way back, half of force times distance (eV), distorted molecules. Atoms in the order of the SMILES, hydrogens last

CC#C/N=C/C=C/CCO

21
positions, relaxed positions, forces, work
C 5.366 -0.004 -1.319 5.336 -0.013 -1.289 -1.154 -1.866 2.766 0.067
C 3.903 -0.321 -1.161 3.907 -0.272 -1.144 0.786 0.379 -0.006 0.011
C 2.710 -0.511 -1.042 2.723 -0.486 -1.030 1.380 0.163 -0.275 0.009
N 1.423 -0.838 -0.982 1.425 -0.836 -0.954 0.520 -1.365 -0.448 -0.007
C 0.615 -0.005 -0.507 0.582 0.018 -0.492 -2.363 1.371 0.799 0.061
C -0.827 -0.317 -0.387 -0.825 -0.314 -0.402 1.874 -0.356 -0.766 0.007
C -1.706 0.567 0.031 -1.733 0.557 0.062 -2.239 0.024 0.722 0.041
C -3.200 0.253 0.227 -3.190 0.264 0.208 1.031 1.163 -1.133 0.022
C -3.582 0.157 1.662 -3.578 0.134 1.678 -0.198 -1.035 0.704 0.017
O -2.987 -0.973 2.302 -2.956 -0.973 2.301 1.603 0.184 -0.259 0.025
H 5.971 -0.800 -0.780 5.919 -0.790 -0.798 -0.702 0.837 -0.736 0.029
H 5.625 0.927 -0.850 5.611 0.946 -0.856 -0.012 0.508 -0.022 0.005
H 5.604 -0.026 -2.325 5.614 -0.003 -2.342 0.636 0.115 -1.936 0.021
H 0.902 0.999 -0.177 0.894 1.011 -0.162 0.183 -0.108 0.011 -0.001
H -1.112 -1.281 -0.757 -1.116 -1.299 -0.743 -0.208 -0.455 0.065 0.005
H -1.406 1.549 0.329 -1.392 1.534 0.395 0.330 0.503 0.189 0.005
H -3.444 -0.655 -0.293 -3.439 -0.663 -0.308 -0.130 -0.487 -0.176 0.003
H -3.791 1.067 -0.224 -3.778 1.071 -0.235 0.168 -0.211 0.056 0.000
H -4.653 -0.031 1.750 -4.648 -0.037 1.765 0.050 0.190 -0.007 0.000
H -3.339 1.063 2.194 -3.342 1.064 2.207 0.077 0.443 0.230 0.002
H -2.002 -0.937 2.145 -2.011 -0.912 2.140 -1.634 0.004 0.223 0.007

Sum of the work: 0.328 eV. Energy above the relaxed shape: 0.329 eV

C=CCS(=O)(=O)O

13
positions, relaxed positions, forces, work
C 1.760 -0.029 1.020 1.784 -0.019 1.005 -0.729 2.200 -1.821 0.016
C 0.921 -0.673 0.202 0.939 -0.658 0.198 0.276 1.179 -0.190 0.012
C 0.204 0.026 -0.924 0.212 0.021 -0.917 0.436 -0.678 -0.466 0.002
S -1.527 0.091 -0.630 -1.533 0.107 -0.607 0.392 0.166 2.715 0.031
O -2.162 0.807 -1.632 -2.150 0.811 -1.671 -0.908 1.076 -2.046 0.037
O -1.987 -1.178 -0.204 -1.985 -1.179 -0.192 -0.005 -0.695 0.007 0.000
O -1.606 1.073 0.652 -1.598 1.076 0.649 0.057 0.654 -1.950 0.004
H 2.265 -0.531 1.770 2.294 -0.538 1.803 0.883 -0.848 1.409 0.039
H 1.978 1.080 0.884 1.992 1.035 0.880 -0.360 -1.634 0.214 0.034
H 0.725 -1.709 0.320 0.734 -1.711 0.335 -0.140 -0.765 0.115 0.001
H 0.559 1.051 -1.049 0.549 1.043 -1.076 -0.116 -0.141 -0.112 0.003
H 0.279 -0.543 -1.886 0.286 -0.531 -1.855 0.058 0.534 0.729 0.015
H -1.536 0.587 1.445 -1.524 0.541 1.449 0.158 -1.048 1.393 0.028

Sum of the work: 0.221 eV. Energy above the relaxed shape: 0.225 eV

C=C(/C=C/OC(C)=O)C(N)=O

20
positions, relaxed positions, forces, work
C 1.881 -2.168 1.281 1.881 -2.168 1.281 0.055 -0.043 0.012 0.000
C 0.852 -1.330 1.082 0.852 -1.330 1.082 -0.031 0.033 -0.026 0.000
C 0.725 -0.575 -0.158 0.725 -0.575 -0.158 -0.010 -0.080 0.157 0.000
C -0.274 0.259 -0.455 -0.274 0.259 -0.455 0.237 -0.022 -0.291 0.000
O -0.241 0.893 -1.676 -0.241 0.893 -1.676 -0.825 0.338 0.732 0.000
C -1.267 1.862 -1.847 -1.201 1.835 -1.911 7.854 -2.753 -8.533 0.569
C -1.059 2.372 -3.300 -1.059 2.372 -3.300 -0.521 0.000 0.908 0.000
O -2.021 2.164 -1.102 -2.021 2.164 -1.102 -6.664 2.541 6.811 0.000
C -0.213 -1.194 2.134 -0.213 -1.194 2.134 0.004 -0.010 -0.036 0.000
N 0.238 -1.227 3.418 0.238 -1.227 3.418 0.018 0.011 0.040 0.000
O -1.395 -1.094 1.864 -1.395 -1.094 1.864 -0.003 0.006 0.009 0.000
H 1.964 -2.760 2.181 1.964 -2.760 2.181 0.000 0.003 -0.003 0.000
H 2.639 -2.302 0.521 2.639 -2.302 0.521 -0.018 0.003 0.016 0.000
H 1.516 -0.710 -0.885 1.516 -0.710 -0.885 -0.009 0.007 -0.004 0.000
H -1.127 0.469 0.167 -1.127 0.469 0.167 -0.001 -0.035 0.069 0.000
H -0.062 2.786 -3.433 -0.062 2.786 -3.433 -0.028 -0.036 0.182 0.000
H -1.810 3.135 -3.469 -1.810 3.135 -3.469 0.001 0.094 -0.192 0.000
H -1.178 1.562 -4.016 -1.178 1.562 -4.016 -0.048 -0.046 0.169 0.000
H 1.207 -1.064 3.619 1.207 -1.064 3.619 -0.020 -0.005 -0.010 0.000
H -0.439 -1.052 4.139 -0.439 -1.052 4.139 0.008 -0.005 -0.009 0.000

Sum of the work: 0.569 eV. Energy above the relaxed shape: 0.521 eV

C=CC[C@@H](C)O[N+](=O)[O-]

18
positions, relaxed positions, forces, work
C -2.491 0.327 0.495 -2.723 0.368 0.556 -15.630 9.066 2.312 2.069
C -1.690 -0.437 0.087 -1.722 -0.435 0.201 9.139 -7.482 -1.057 -0.214
C -0.394 -0.238 0.829 -0.318 -0.301 0.701 2.227 -9.055 -14.292 1.285
C 0.889 0.021 -0.422 0.659 -0.003 -0.430 -18.060 1.018 -6.650 2.091
C 0.556 1.558 -1.067 0.512 1.393 -0.988 -2.973 -5.194 -2.943 0.378
O 1.925 0.008 0.085 2.021 -0.035 0.073 16.054 0.902 6.928 0.710
N 2.533 -1.255 0.424 2.547 -1.317 0.259 -5.167 -8.072 -4.590 0.593
O 1.885 -2.412 -0.084 1.881 -2.261 -0.092 0.459 4.775 1.510 0.354
O 3.583 -1.457 0.815 3.638 -1.304 0.754 3.729 2.813 2.330 0.247
H -2.592 1.167 1.233 -2.565 1.188 1.246 1.132 -1.002 -0.936 -0.001
H -3.822 0.263 -0.025 -3.724 0.224 0.176 3.747 0.014 1.470 0.331
H -1.924 -1.378 -0.409 -1.913 -1.248 -0.491 0.435 0.590 -0.499 0.061
H -0.359 0.269 1.543 -0.253 0.498 1.442 0.200 8.835 10.333 0.500
H 0.028 -1.165 1.109 -0.017 -1.234 1.182 0.093 -1.447 0.490 0.066
H 0.636 -0.712 -1.260 0.573 -0.751 -1.217 0.576 0.528 1.201 -0.003
H -0.669 1.486 -1.466 -0.499 1.523 -1.369 3.771 0.463 1.574 0.405
H 1.192 1.704 -1.944 1.220 1.563 -1.795 -0.034 0.284 0.429 0.011
H 0.767 2.053 -0.221 0.684 2.133 -0.207 0.302 2.965 2.391 0.123

Sum of the work: 9.006 eV. Energy above the relaxed shape: 9.165 eV